Calculated conformers (isolated molecules, atoms numbered as in the SMILES, hydrogens last, ±0.1 kcal/mol):

**O=C(CF)C(=O)CC1CCC1**

conformer	shape	energy above the lowest (kcal/mol)
1	O1-C2-C3-F4 0°; O1-C2-C5-O6 179°; C2-C5-C7-C8 -178°; C5-C7-C8-C9 70°	0.00
2	O1-C2-C3-F4 0°; O1-C2-C5-O6 -180°; C2-C5-C7-C8 78°; C5-C7-C8-C9 67°	0.20
3	O1-C2-C3-F4 0°; O1-C2-C5-O6 177°; C2-C5-C7-C8 -91°; C5-C7-C8-C9 69°	0.31
4	O1-C2-C3-F4 -1°; O1-C2-C5-O6 179°; C2-C5-C7-C8 -178°; C5-C7-C8-C9 75°	0.76
5	O1-C2-C3-F4 0°; O1-C2-C5-O6 178°; C2-C5-C7-C8 -94°; C5-C7-C8-C9 -59°	1.27

**O/N=C/[C@]12Cc3cnnnc3[C@H]1CCCN2**

conformer	shape	energy above the lowest (kcal/mol)
1	H17-O1-N2-C3 179°; N2-C3-C4-C5 -108°; C3 on C4 axial; C5 on C4 equatorial; C11 on C12 axial	0.00
2	H17-O1-N2-C3 -179°; N2-C3-C4-C5 113°; C3 on C4 axial; C5 on C4 equatorial; C11 on C12 axial	0.35
3	H17-O1-N2-C3 179°; N2-C3-C4-C5 -116°	4.49

**O/N=C/[C@]12Cc3cnnnc3[C@@H]1CCCN2**

conformer	shape	energy above the lowest (kcal/mol)
1	H17-O1-N2-C3 178°; N2-C3-C4-C5 -103°; C3 on C4 axial; C5 on C4 equatorial; C11 on C12 equatorial	0.00
2	H17-O1-N2-C3 180°; N2-C3-C4-C5 96°; C3 on C4 axial; C5 on C4 equatorial; C11 on C12 equatorial	0.83
3	H17-O1-N2-C3 -179°; N2-C3-C4-C5 5°; C3 on C4 axial; C5 on C4 equatorial; C11 on C12 equatorial	2.54
4	H17-O1-N2-C3 179°; N2-C3-C4-C5 -120°	3.15
5	H17-O1-N2-C3 -178°; N2-C3-C4-C5 -9°	3.95

**C=C[C@]1(CCO)SC[C@H](C=O)[C@@H]1Cl**

conformer	shape	energy above the lowest (kcal/mol)
1	C1-C2-C3-C4 126°; C2-C3-C4-C5 -62°; C3-C4-C5-O6 180°; C4-C5-O6-H21 67°; C8-C9-C10-O11 24°	0.00
2	C1-C2-C3-C4 124°; C2-C3-C4-C5 -179°; C3-C4-C5-O6 -73°; C4-C5-O6-H21 -176°; C8-C9-C10-O11 25°	0.27
3	C1-C2-C3-C4 106°; C2-C3-C4-C5 43°; C3-C4-C5-O6 61°; C4-C5-O6-H21 178°; C8-C9-C10-O11 17°	1.01
4	C1-C2-C3-C4 120°; C2-C3-C4-C5 -62°; C3-C4-C5-O6 78°; C4-C5-O6-H21 -68°; C8-C9-C10-O11 143°	1.37
5	C1-C2-C3-C4 130°; C2-C3-C4-C5 -60°; C3-C4-C5-O6 77°; C4-C5-O6-H21 70°; C8-C9-C10-O11 27°	1.78